## Tautomers (computed, gas phase, 298.15 K, ±0.3 to 0.8 kcal/mol)

| tautomer A | tautomer B | ΔH (A to B) (kcal/mol) | ΔG (A to B) (kcal/mol) |
| --- | --- | --- | --- |
| Oc1nccs1 | O=c1[nH]ccs1 | -7.7 | -7.9 |
| NC(=O)CCc1ccccc1 | NC(O)=CCc1ccccc1 | 23.8 | 23.7 |
| NC(=O)CCc1ccccc1 | N=C(O)CCc1ccccc1 | 11.9 | 12.2 |
| O=CC1CC(C2CC2)C(=O)O1 | O=C1OC(=CO)CC1C1CC1 | 5.1 | 5.6 |
| O=CC1CC(C2CC2)C(=O)O1 | OC=C1CC(C2CC2)=C(O)O1 | 27.8 | 28.2 |
| O=CC1CC(C2CC2)C(=O)O1 | O=CC1CC(C2CC2)=C(O)O1 | 22.0 | 22.2 |
| CC(C=O)C(N)=O | CC(C=O)C(=N)O | 13.8 | 13.9 |
| CC(C=O)C(N)=O | CC(=CO)C(=N)O | 11.5 | 12.7 |
| CC(C=O)C(N)=O | CC(=CO)C(N)=O | -2.8 | -2.2 |
| CC(C=O)C(N)=O | CC(C=O)=C(N)O | 2.4 | 3.4 |
| O=C(CC1CO1)CC(O)c1ccc([N+](=O)[O-])cc1 | O=[N+]([O-])c1ccc(C(O)C=C(O)CC2CO2)cc1 | 10.6 | 10.7 |
| O=C(CC1CO1)CC(O)c1ccc([N+](=O)[O-])cc1 | O=[N+]([O-])c1ccc(C(O)CC(O)=CC2CO2)cc1 | 6.2 | 7.3 |
| C[Si](C)(C)CC(=O)NO | C[Si](C)(C)C=C(O)NO | 22.0 | 21.8 |
| C[Si](C)(C)CC(=O)NO | C[Si](C)(C)CC(O)N=O | 27.0 | 26.9 |
| C[Si](C)(C)CC(=O)NO | C[Si](C)(C)CC(O)=NO | 2.9 | 2.7 |
| CC(=O)NC1CC1N | CC(O)=NC1CC1N | 12.9 | 14.5 |
| CC(=O)NC1CC1N | C=C(O)NC1CC1N | 22.8 | 25.0 |
| CSCNC(=O)OCC1CC1 | CSCN=C(O)OCC1CC1 | 18.7 | 18.8 |